# Computed conformers (isolated molecules, atoms numbered as in the SMILES, hydrogens last, ±0.1 kcal/mol)

## CC[C@@](N)(C(=O)OC)[Si](C)(C)C[Si](C)(C)n1ncnn1

| conformer | shape | ΔE (kcal/mol) |
| --- | --- | --- |
| 1 | C1-C2-C3-N4 -64°; C2-C3-N4-H26 52°; C2-C3-C5-O6 -141°; C3-C5-O7-C8 177°; C2-C3-Si9-C10 -66° | 0.00 |
| 2 | C1-C2-C3-N4 60°; C2-C3-N4-H26 -47°; C2-C3-C5-O6 -119°; C3-C5-O7-C8 -180°; C2-C3-Si9-C10 88° | 2.29 |
| 3 | C1-C2-C3-N4 -63°; C2-C3-N4-H26 57°; C2-C3-C5-O6 40°; C3-C5-O7-C8 -176°; C2-C3-Si9-C10 60° | 2.60 |
| 4 | C1-C2-C3-N4 -58°; C2-C3-N4-H26 169°; C2-C3-C5-O6 43°; C3-C5-O7-C8 -176°; C2-C3-Si9-C10 -48°; hydrogen bond N4-H···N17 2.27 Å | 2.85 |
| 5 | C1-C2-C3-N4 -60°; C2-C3-N4-H26 178°; C2-C3-C5-O6 44°; C3-C5-O7-C8 -175°; C2-C3-Si9-C10 71° | 3.03 |

## CC[C@@](N)(CN)c1cnc(Cl)cn1

| conformer | shape | ΔE (kcal/mol) |
| --- | --- | --- |
| 1 | C1-C2-C3-N4 59°; C2-C3-N4-H19 159°; C2-C3-C5-N6 -179°; C3-C5-N6-H23 -81°; C2-C3-C7-C8 108° | 0.00 |
| 2 | C1-C2-C3-N4 58°; C2-C3-N4-H19 162°; C2-C3-C5-N6 180°; C3-C5-N6-H23 -82°; C2-C3-C7-C8 101° | 0.01 |
| 3 | C1-C2-C3-N4 -179°; C2-C3-N4-H19 -176°; C2-C3-C5-N6 -60°; C3-C5-N6-H23 -159°; C2-C3-C7-C8 75° | 2.18 |
| 4 | C1-C2-C3-N4 67°; C2-C3-N4-H19 -161°; C2-C3-C5-N6 -57°; C3-C5-N6-H23 -175°; C2-C3-C7-C8 -40° | 2.50 |
| 5 | C1-C2-C3-N4 59°; C2-C3-N4-H19 63°; C2-C3-C5-N6 58°; C3-C5-N6-H23 56°; C2-C3-C7-C8 148° | 2.75 |